## Bonds broken and formed, computed (isolated molecules, 298.15 K, bond dissociation enthalpies in kcal/mol, ±0.6 kcal/mol)

CC(=O)CC=CC(F)F + chlorine (ClCl) -> CC(=O)C(Cl)C=CC(F)F + hydrogen chloride (Cl); broken C-H in CC(=O)CC=CC(F)F 81.7, Cl-Cl in chlorine (ClCl) 57.8; formed C-Cl in CC(=O)C(Cl)C=CC(F)F 63.0, H-Cl in hydrogen chloride (Cl) 103.0; ΔH 139.5 - 166.0 = -26.5 kcal/mol

N#Cc1ccc(COC=CC(F)F)cc1 + water (O) -> N#Cc1ccc(COO)cc1 + C=CC(F)F; broken O-C in N#Cc1ccc(COC=CC(F)F)cc1 101.7, O-H in water (O) 118.6; formed O-O in N#Cc1ccc(COO)cc1 44.2, C-H in C=CC(F)F 111.8; ΔH 220.3 - 156.0 = 64.3 kcal/mol